Bonds broken and formed, calculated (gas phase, 298.15 K, bond dissociation enthalpies in kcal/mol, ±0.5 kcal/mol)

CC(C)(CBr)C(N)=O + OO → CC(C)(CBr)C(=O)O + NO; broken C-N in CC(C)(CBr)C(N)=O 98.3, O-O in OO 50.1; formed C-O in CC(C)(CBr)C(=O)O 108.6, N-O in NO 63.6; ΔH 148.4 - 172.2 = -23.8 kcal/mol

CC(=O)Oc1nc(Br)cs1 + O → Oc1nc(Br)cs1 + CC(=O)O; broken C-O in CC(=O)Oc1nc(Br)cs1 97.9, O-H in O 118.6; formed C-O in Oc1nc(Br)cs1 114.0, O-H in CC(=O)O 109.3; ΔH 216.5 - 223.3 = -6.8 kcal/mol